# Computed bonds broken and formed (isolated molecules, 298.15 K, bond dissociation enthalpies in kcal/mol, from a machine-learned potential, ±0.5 kcal/mol)

CC(C)c1ccc(Cl)cc1 + chlorine (ClCl) -> CC(C)(Cl)c1ccc(Cl)cc1 + hydrogen chloride (Cl): ΔH -30.9 kcal/mol
  broken: C-H in CC(C)c1ccc(Cl)cc1 86.5, Cl-Cl in chlorine (ClCl) 57.8
  formed: C-Cl in CC(C)(Cl)c1ccc(Cl)cc1 72.2, H-Cl in hydrogen chloride (Cl) 103.0